Geometry (calculated, isolated molecules, Å, at the energy minimum)

COc1ccnc(B(O)OC(F)F)n1, C6H7BF2N2O3:

21
COc1ccnc(B(O)OC(F)F)n1
H -1.2240 1.4155 -1.9652
C -0.2549 -0.9323 -1.2641
H -1.2454 1.5459 1.0610
F -1.1537 3.1243 2.2699
O 1.9528 0.0070 2.8764
F 0.0906 2.9046 0.5125
N -0.1287 -0.1314 -0.2199
N 1.5746 -1.5504 0.6501
C 0.7934 -0.4702 0.7014
C 0.5161 -2.0915 -1.4179
H -2.5014 0.6369 -2.9434
H 2.0549 -3.2287 -0.4568
O 0.4056 1.6080 2.2840
H -2.5159 0.4989 -1.1658
C -0.5227 2.2218 1.5037
H 0.3939 -2.7307 -2.2776
C -1.8893 0.5604 -2.0525
H 2.3301 -0.8211 2.5532
O -1.1382 -0.6471 -2.2190
C 1.4214 -2.3529 -0.4175
B 1.0406 0.4329 1.9874

Rotational constants (GHz): 0.908, 0.546, 0.357

C=CCN(OC(F)(F)F)C(=O)O, C5H6F3NO3:

18
C=CCN(OC(F)(F)F)C(=O)O
C -2.1107 -0.3775 -0.9738
C 1.4922 -0.6873 0.9108
H 1.7897 0.1115 1.5800
F -3.1269 -0.9976 -0.4096
H 1.8584 0.3048 -0.9558
C 0.0357 1.8663 -0.0034
H 1.2079 -2.7567 0.6580
O 1.0895 2.4490 -0.0242
C 1.5045 -1.9533 1.3195
F -2.5465 0.7063 -1.5925
O -1.1211 2.3889 0.4130
N -0.1079 0.5737 -0.4911
H 1.8140 -2.2204 2.3190
H -0.9149 3.2966 0.6635
F -1.5733 -1.1762 -1.8928
H 0.8601 -1.1497 -1.0853
O -1.2334 -0.0963 0.0348
C 1.0826 -0.2821 -0.4700

Rotational constants (GHz): 1.156, 0.798, 0.561

CN(C)[C@]1(NO)C[C@H](B(O)O)S[C@H]1OC(F)(F)F, C7H14BF3N2O4S:

32
CN(C)[C@]1(NO)C[C@H](B(O)O)S[C@H]1OC(F)(F)F
H 0.5326 -2.7753 0.3791
H -1.2502 1.4869 0.9568
N -0.9734 -1.3095 0.5100
S 1.0840 1.1401 -1.7964
H -2.7317 -0.2098 0.8893
H 0.8701 2.4376 0.2043
H -1.9710 -0.8650 2.3524
H 0.2151 -1.1094 -1.6295
H 0.5772 0.9959 2.9821
O -1.0621 3.2616 -2.5168
N 0.9278 0.0744 1.3667
O 2.0167 -1.1072 -0.6271
C 0.7819 -0.4520 -0.9759
F 2.7386 -1.2177 -2.7315
H -0.7754 2.4520 -2.9500
C 0.1707 2.1122 -0.5669
B -0.6057 3.3259 -1.2439
C -2.1769 -1.0504 1.2948
O -0.9100 4.4567 -0.5500
C -0.3243 -2.5193 0.9957
F 3.7093 -2.3305 -1.1586
F 1.7721 -2.9307 -1.8823
H -1.0358 -3.3405 0.9339
H -2.8145 -1.9298 1.2132
C -0.0568 -0.1922 0.3080
O 0.2172 0.1883 2.6095
H 1.5079 -0.7486 1.4836
H 0.0023 -2.4324 2.0403
H -0.5529 4.4623 0.3371
C 2.5475 -1.8786 -1.5896
H -1.6174 0.8984 -0.6729
C -0.8128 1.1067 0.0347

Rotational constants (GHz): 0.485, 0.288, 0.214

CN(C)[C@]1(NO)C[C@@H](B(O)O)S[C@H]1OC(F)(F)F, C7H14BF3N2O4S:

32
CN(C)[C@]1(NO)C[C@@H](B(O)O)S[C@H]1OC(F)(F)F
C 0.0464 -0.5331 -0.0208
H 2.9509 -0.4813 -0.3271
N 1.2727 0.2918 -0.2324
H -0.5949 -1.2126 -3.2310
H 1.0590 1.1455 -0.7371
H 1.2026 2.3863 1.9270
N -0.2944 -1.2971 -1.1865
H -1.0133 -2.9999 -0.1930
O -0.9189 1.6867 -0.2997
C -1.0374 0.4759 0.4770
C 0.4177 -1.3584 1.2145
O 3.2023 -0.0249 1.3690
F -2.5896 2.7230 0.7478
H 0.2428 0.1820 -2.5729
O 2.0308 2.0105 1.6207
H 3.8978 0.6311 1.4476
C -1.3164 -2.3038 -0.9694
H -2.3000 -1.8868 -0.7055
C -2.0455 2.4095 -0.4265
S -0.7666 0.7317 2.2504
H -2.0276 0.0589 0.3062
F -1.7486 3.5203 -1.0712
H -1.5143 0.0211 -2.3569
C -0.5636 -0.5236 -2.3889
F -2.9855 1.7575 -1.1220
H 1.2669 -1.9990 0.9731
H -1.4372 -2.8662 -1.8929
O 2.2357 -0.3947 -0.9910
H 1.0207 -0.5739 3.1876
H -0.4124 -1.9632 1.5720
B 1.9359 0.6254 1.4512
C 0.7838 -0.2389 2.1807

Rotational constants (GHz): 0.525, 0.343, 0.283

CN(C)[C@]1(NO)C[C@@H](B(O)O)S[C@@H]1OC(F)(F)F, C7H14BF3N2O4S:

32
CN(C)[C@]1(NO)C[C@@H](B(O)O)S[C@@H]1OC(F)(F)F
H -1.7436 -0.7886 -0.6340
H 1.0184 -2.7159 -3.7946
H 1.0731 0.5728 -4.3330
H -1.2322 1.6478 3.0184
H -2.6679 1.2656 -0.2194
C -2.0752 1.7734 0.5371
H -1.2109 0.4710 -1.7565
F -0.4160 -3.0510 3.0236
H -0.0490 2.5107 2.0291
S 1.5222 -1.5441 -0.6960
F 0.9239 -1.4103 3.4238
H 1.7322 2.6360 0.5680
O 1.8429 1.7132 0.3308
H -0.4803 -2.2810 -1.7977
H 0.3250 0.9027 2.6763
F 1.5397 -2.9935 2.1209
H 1.0707 1.1358 -1.3600
B 0.5984 -0.9069 -3.1712
H -1.6338 2.6747 0.0943
N -1.0729 0.8807 1.1002
O -0.0881 -1.6171 1.4507
H -2.7475 2.0738 1.3389
C -0.4638 1.5195 2.2570
C 0.4855 -2.2547 2.4776
C -0.1328 0.3838 0.1132
C 0.0315 -1.3195 -1.7571
O 0.6535 0.4170 -3.4838
O 1.0789 -1.8038 -4.0783
N 0.6835 1.4558 -0.4784
C -0.8731 -0.2884 -1.0526
C 0.7612 -0.7295 0.7091
H 1.5464 -0.3299 1.3436

Rotational constants (GHz): 0.510, 0.304, 0.233

C=C[C@H](CC(=O)O)S/C=C/[N+](=O)[O-], C7H9NO4S:

22
C=C[C@H](CC(=O)O)S/C=C/[N+](=O)[O-]
H 0.6514 -4.9076 0.8685
H -0.7044 -0.8736 -2.9754
C -0.0509 -1.8342 1.3084
O -0.2553 5.5315 -0.1851
N -0.0650 4.3674 -0.5182
C -0.1410 2.0808 0.2168
C -0.3117 3.3725 0.5030
H -1.7325 -0.8700 -0.7563
H 0.9663 -0.6704 -2.2082
S -0.4269 0.8159 1.3579
H -0.6294 3.8007 1.4380
H 0.3811 -1.6332 2.2921
O 1.6069 -3.0193 0.0219
O 0.3105 4.0083 -1.6262
C 0.6590 -3.0448 0.7599
H 1.1859 -0.5078 0.1645
C -0.1041 -0.7656 -2.0843
H 0.1748 1.8003 -0.7807
H -1.1043 -2.0652 1.4607
C 0.1277 -0.6319 0.3878
O 0.1205 -4.1853 1.2283
C -0.6587 -0.7683 -0.8734

Rotational constants (GHz): 1.851, 0.264, 0.243